# Isomers (calculated, gas phase, 298.15 K)

## C12H22BrNS (±0.2 kcal/mol)

| isomer | enthalpy above the lowest of these (kcal/mol) |
| --- | --- |
| CN[C@@H]1C[C@@H]2CCCCSC[C@@H]2C[C@H]1Br | 2.5 |
| CN[C@@H]1C[C@H]2CCCCSC[C@@H]2C[C@H]1Br | 2.4 |
| CN[C@@H]1C[C@@H]2CCCCSC[C@@H]2C[C@@H]1Br | 4.3 |
| CN[C@@H]1C[C@H]2CCCCSC[C@@H]2C[C@@H]1Br | 0.0 |

## C7H15NS (±0.19 kcal/mol)

| isomer | enthalpy above the lowest of these (kcal/mol) |
| --- | --- |
| CS[C@@H]1CC[C@@H](CN)C1 | 0.0 |
| CS[C@@H]1CC[C@H](CN)C1 | 0.0 |

## C17H36N2O3SSi (±0.3 kcal/mol)

| isomer | enthalpy above the lowest of these (kcal/mol) |
| --- | --- |
| CCN(C)[C@@]1([Si](C)(C)CS(N)(=O)=O)CC[C@@]2(C)CC[C@@H](OC)[C@@H]2C1 | 2.1 |
| CCN(C)[C@@]1([Si](C)(C)CS(N)(=O)=O)CC[C@@]2(C)CC[C@H](OC)[C@H]2C1 | 0.0 |
| CCN(C)[C@@]1([Si](C)(C)CS(N)(=O)=O)CC[C@@]2(C)CC[C@@H](OC)[C@H]2C1 | 2.6 |
| CCN(C)[C@@]1([Si](C)(C)CS(N)(=O)=O)CC[C@@]2(C)CC[C@H](OC)[C@@H]2C1 | 3.4 |

## C11H12O3S (±0.2 kcal/mol)

| isomer | enthalpy above the lowest of these (kcal/mol) |
| --- | --- |
| C=CO[C@@H](/C=C/c1cccs1)OC(C)=O | 0.0 |
| C=CO[C@@H](/C=C\c1cccs1)OC(C)=O | 2.2 |

## C12H12OS (±0.2 kcal/mol)

| isomer | enthalpy above the lowest of these (kcal/mol) |
| --- | --- |
| C#CC/C=C\O[C@@H](C=C)c1cccs1 | 0.0 |
| C#CC/C=C/O[C@@H](C=C)c1cccs1 | 0.1 |

## C5H7FN2O2 (±0.5 kcal/mol)

| isomer | enthalpy above the lowest of these (kcal/mol) |
| --- | --- |
| N#CC[C@@H](NCF)C(=O)O | 29.5 |
| CC(=O)NC[C@@](O)(F)C#N | 26.3 |
| COc1coc(F)c1NN | 97.0 |
| NC(=O)N1C[C@@H](F)CC1=O | 0.0 |
| NC(=O)[C@@H]1CC(=O)N(F)C1 | 61.0 |
| CC(=O)N[C@@](O)(C#N)CF | 33.4 |
| CC(=O)NCC(=O)/N=C/F | 28.9 |
| NC[C@@H]1C(=O)NC(=O)[C@H]1F | 15.9 |

## C12H21OP (±0.2 kcal/mol)

| isomer | enthalpy above the lowest of these (kcal/mol) |
| --- | --- |
| C=C[C@@H](OC/C=C/C1CCC1)P(C)C | 0.0 |
| C=C[C@@H](OC/C=C\C1CCC1)P(C)C | 0.9 |

## C15H23NOS (±0.3 kcal/mol)

| isomer | enthalpy above the lowest of these (kcal/mol) |
| --- | --- |
| CC(C)(C)c1ccc([C@@H](O)[C@H]2CCCSC2)cn1 | 0.0 |
| CC(C)(C)c1ccc([C@@H](O)[C@@H]2CCCSC2)cn1 | 0.6 |